Conformers, calculated (isolated molecules, atoms numbered as in the SMILES, hydrogens last, ±0.004 eV)

C1CNC[C@H](C[C@@H]2CCNCN2)C1:

conformer: shape, ΔE (eV)
1: C4-C5-C6-C7 178°; C5-C6-C7-C8 -59°; C6 on C5 equatorial; C6 on C7 equatorial, 0.000
2: C4-C5-C6-C7 167°; C5-C6-C7-C8 -161°; C6 on C5 equatorial; C6 on C7 equatorial, 0.054
3: C4-C5-C6-C7 -83°; C5-C6-C7-C8 -174°; C6 on C5 equatorial; C6 on C7 equatorial, 0.065
4: C4-C5-C6-C7 175°; C5-C6-C7-C8 85°; C6 on C5 equatorial; C6 on C7 equatorial, 0.119
5: C4-C5-C6-C7 -43°; C5-C6-C7-C8 -62°; C6 on C5 equatorial; C6 on C7 equatorial, 0.132

CO[C@H]1N(C#N)[C@]1(/C=N/O)CO[C@@H]1NC[C@H]2[C@H]1CC[C@H]2C(C)(C)C:

1: C1-O2-C3-N4 80°; N4-C7-C8-N9 -136°; C8-N9-O10-H30 179°; N4-C7-C11-O12 -142°; C7-C11-O12-C13 -174°, 0.000
2: C1-O2-C3-N4 80°; N4-C7-C8-N9 -163°; C8-N9-O10-H30 180°; N4-C7-C11-O12 71°; C7-C11-O12-C13 155°, 0.018
3: C1-O2-C3-N4 86°; N4-C7-C8-N9 -129°; C8-N9-O10-H30 180°; N4-C7-C11-O12 -143°; C7-C11-O12-C13 138°, 0.038
4: C1-O2-C3-N4 79°; N4-C7-C8-N9 -156°; C8-N9-O10-H30 -179°; N4-C7-C11-O12 68°; C7-C11-O12-C13 -176°, 0.042
5: C1-O2-C3-N4 83°; N4-C7-C8-N9 -148°; C8-N9-O10-H30 -179°; N4-C7-C11-O12 -74°; C7-C11-O12-C13 -99°, 0.058

CO[C@H]1N(C#N)[C@@]1(/C=N/O)CO[C@H]1NC[C@H]2[C@@H]1CC[C@@H]2C(C)(C)C:

1: C1-O2-C3-N4 81°; N4-C7-C8-N9 -89°; C8-N9-O10-H30 -178°; N4-C7-C11-O12 -92°; C7-C11-O12-C13 166°, 0.000
2: C1-O2-C3-N4 81°; N4-C7-C8-N9 -77°; C8-N9-O10-H30 -178°; N4-C7-C11-O12 -89°; C7-C11-O12-C13 86°, 0.010
3: C1-O2-C3-N4 163°; N4-C7-C8-N9 -85°; C8-N9-O10-H30 -176°; N4-C7-C11-O12 -168°; C7-C11-O12-C13 -91°, 0.030
4: C1-O2-C3-N4 -166°; N4-C7-C8-N9 -89°; C8-N9-O10-H30 180°; N4-C7-C11-O12 156°; C7-C11-O12-C13 170°, 0.077
5: C1-O2-C3-N4 -164°; N4-C7-C8-N9 -69°; C8-N9-O10-H30 -177°; N4-C7-C11-O12 -83°; C7-C11-O12-C13 81°, 0.099

CO[C@H]1N(C#N)[C@@]1(/C=N/O)CO[C@@H]1NC[C@H]2[C@H]1CC[C@@H]2C(C)(C)C:

1: C1-O2-C3-N4 79°; N4-C7-C8-N9 -81°; C8-N9-O10-H30 -178°; N4-C7-C11-O12 169°; C7-C11-O12-C13 -72°, 0.000
2: C1-O2-C3-N4 85°; N4-C7-C8-N9 -92°; C8-N9-O10-H30 180°; N4-C7-C11-O12 175°; C7-C11-O12-C13 -71°, 0.060
3: C1-O2-C3-N4 78°; N4-C7-C8-N9 39°; C8-N9-O10-H30 177°; N4-C7-C11-O12 162°; C7-C11-O12-C13 -175°, 0.184
4: C1-O2-C3-N4 79°; N4-C7-C8-N9 28°; C8-N9-O10-H30 177°; N4-C7-C11-O12 -102°; C7-C11-O12-C13 69°, 0.251

C(#C[C@]12CCN[C@H]1CC[C@H]1CC[C@H]12)c1ncnc2ccccc12:

1: differs in other angles, 0.000
2: differs in other angles, 0.009
3: differs in other angles, 0.050
4: differs in other angles, 0.140
5: differs in other angles, 0.149

C(#C[C@]12CCN[C@H]1CC[C@@H]1CC[C@@H]12)c1ncnc2ccccc12:

1: differs in other angles, 0.000
2: differs in other angles, 0.015
3: differs in other angles, 0.018
4: differs in other angles, 0.042